## Conformers, computed (isolated molecules, atoms numbered as in the SMILES, hydrogens last, machine-learned potential, ±0.1 kcal/mol)

### CC(C)C(=O)C(=O)C=O

conformer	shape	relative energy (kcal/mol)
1	C1-C2-C4-O5 -6°; C2-C4-C6-O7 -50°; C4-C6-C8-O9 -30°	0.00
2	C1-C2-C4-O5 -34°; C2-C4-C6-O7 38°; C4-C6-C8-O9 34°	1.07
3	C1-C2-C4-O5 -99°; C2-C4-C6-O7 -62°; C4-C6-C8-O9 -25°	1.29

### C[C@H]1CCC[C@H]1C=[N+]=[N-]

conformer	shape	relative energy (kcal/mol)
1	C5-C6-C7-N8 10°	0.00
2	C5-C6-C7-N8 36°	0.38
3	C5-C6-C7-N8 -158°	0.53
4	C5-C6-C7-N8 -134°	0.61